**Calculated electron affinities of radicals (gas phase, 298.15 K, from a machine-learned potential, ±0.02 eV)**

radical: anion | electron affinity (eV)
CC(C)(C)COC(=N)C[CH]C#N: CC(C)(C)COC(=N)C[CH-]C#N | 1.781
CC(=O)[C](O)OC(F)(F)F: CC(=O)[C-](O)OC(F)(F)F | 1.861
CC(C)(C)CS(=O)(=O)N[CH]C(N)=O: CC(C)(C)CS(=O)(=O)N[CH-]C(N)=O | 2.033
[CH2]C(=O)Nc1cccnc1C=C: C=Cc1ncccc1NC([CH2-])=O | 2.127
[CH2]S(=O)CSCC(F)F: [CH2-]S(=O)CSCC(F)F | 2.230
CSC1[CH]C(=O)N(F)CC1: CSC1[CH-]C(=O)N(F)CC1 | 2.243
CS(=O)[CH]SCC(F)F: CS(=O)[CH-]SCC(F)F | 2.335
CC(C)(C)[CH]S(=O)(=O)NCC(N)=O: CC(C)(C)[CH-]S(=O)(=O)NCC(N)=O | 2.494
C[N+](C)([O-])C[CH]C=O: C[N+](C)([O-])C[CH-]C=O | 2.533
CC(C)c1ccc([O])nc1: CC(C)c1ccc([O-])nc1 | 2.609
[CH2]C(=O)C(O)OC(F)(F)F: [CH2-]C(=O)C(O)OC(F)(F)F | 2.835
C=Cc1ncccc1[N]C(C)=O: C=Cc1ncccc1[N-]C(C)=O | 2.905
[N-]=[N+]=NC(=O)[CH]C(F)F: [N-]=[N+]=NC(=O)[CH-]C(F)F | 3.022
CC(C)(C)CS(=O)(=O)[N]CC(N)=O: CC(C)(C)CS(=O)(=O)[N-]CC(N)=O | 3.465
CC(C)(C)CS(=O)(=O)NCC([NH])=O: CC(C)(C)CS(=O)(=O)NCC([NH-])=O | 3.720